Geometry (computed, gas phase, Å, at the energy minimum)

**OCC[C@H](Cc1nnns1)c1ccc(B(O)O)nn1, C9H12BN5O3S**

Rotational constants (GHz): 0.341, 0.278, 0.175

31
OCC[C@H](Cc1nnns1)c1ccc(B(O)O)nn1
N 1.1896 -1.3535 -4.0792
H -2.0018 -0.7946 -0.7137
C -1.1767 -1.1330 -0.0821
C -2.4210 -0.3795 1.9905
H -0.8895 -1.8673 1.9191
C 1.7587 1.8271 0.2364
N 1.9162 0.6036 0.7630
C -0.0086 -2.0111 -2.1079
H 0.5039 3.1755 -0.8752
O 4.0737 2.3242 1.1388
C 0.5959 2.1853 -0.4524
H -1.3219 1.4379 -1.0951
C -0.3977 1.2401 -0.5698
C -0.1709 -0.0113 0.0067
H 3.7361 4.5396 0.1598
O -2.9720 -0.8954 3.1914
H -1.7137 0.4274 2.2042
H 3.9219 1.4091 1.4047
C -1.7142 -1.5220 1.2944
B 2.9929 2.7784 0.4648
S 1.6172 -1.7253 -2.4991
N -0.7862 -1.8133 -3.1457
H -3.3617 -0.1727 3.6849
H -2.4184 -2.3485 1.1844
N -0.0758 -1.4450 -4.2391
C -0.5381 -2.3589 -0.7561
H -3.2089 0.0224 1.3437
O 2.9367 4.0424 -0.0267
H -1.2901 -3.1384 -0.8710
N 0.9615 -0.3111 0.6472
H 0.2630 -2.7323 -0.1208

**CCC(=O)OC(=O)CCc1ccccc1, C12H14O3**

Rotational constants (GHz): 0.808, 0.491, 0.372

29
CCC(=O)OC(=O)CCc1ccccc1
C -0.3364 -0.7520 2.5684
H 0.0740 0.1767 2.9567
H 3.3915 1.6309 -0.0610
H 1.5530 -1.2825 -2.6039
H 0.3358 -2.5986 1.6971
C 1.4167 -1.0034 0.7794
H -0.8466 -1.2772 3.3753
C 0.7690 -1.6406 1.9808
C -1.5882 1.0008 -1.1645
O -3.2600 1.8435 0.3597
O -1.9938 -1.2664 0.9042
H -1.9246 1.2637 -3.2714
C 2.5333 0.2493 -1.4643
H -3.3939 0.9542 -2.3423
C -1.3492 -0.4451 1.5001
C 2.2184 0.1310 0.9220
H -0.6107 1.4887 -1.1426
H -1.3861 -0.0694 -1.2100
H 2.9667 0.7318 -2.3288
C -2.4354 1.4682 -2.3328
C 1.7402 -0.8811 -1.6176
H 1.5111 -1.8285 2.7575
C 2.7722 0.7544 -0.1889
O -1.4360 0.8845 1.2567
H 2.4103 0.5292 1.9107
C 1.1833 -1.4999 -0.5017
H -2.6323 2.5359 -2.2702
C -2.2378 1.2750 0.1555
H 0.5556 -2.3731 -0.6241

**CP(C)N[C@H](C(=O)O)c1ccc(C(F)(F)F)cc1, C11H13F3NO2P**

Rotational constants (GHz): 0.570, 0.208, 0.172

31
CP(C)N[C@H](C(=O)O)c1ccc(C(F)(F)F)cc1
C -1.8394 0.2034 0.1145
H 2.0911 1.2191 0.4160
C -0.6143 -2.1509 0.9397
C 2.7043 2.4043 -2.1152
C 0.1270 1.5832 0.8924
O -0.4399 2.1808 3.1110
H 1.3768 -0.0295 -3.2648
C -2.4930 -3.5246 0.0622
C 1.3148 0.0058 -2.1760
P 1.0646 1.7492 -1.6474
H 2.2296 -0.4186 -1.7569
H 0.4654 -0.6017 -1.8656
H -0.5752 2.3835 0.6591
C -2.4704 -1.0178 -0.1083
H -2.3106 1.1197 -0.2141
C -1.8549 -2.1898 0.3044
O 1.6476 1.4405 2.7569
N 1.2927 1.7199 0.0441
H 2.8191 2.3450 -3.1973
F -3.7344 -3.4165 -0.4169
C 0.0091 -0.9334 1.1539
C -0.5997 0.2538 0.7395
H 3.5103 1.8362 -1.6469
H -0.1450 -3.0695 1.2630
H -3.4316 -1.0545 -0.5983
F -1.7908 -4.2518 -0.8193
H -0.1074 2.1860 4.0179
H 2.7811 3.4465 -1.8130
F -2.5608 -4.2496 1.1868
H 0.9743 -0.9009 1.6431
C 0.5594 1.7323 2.3356

**COC[C@H](CN)C(=O)OC, C6H13NO3**

Rotational constants (GHz): 1.319, 1.153, 0.708

23
COC[C@H](CN)C(=O)OC
H -0.4359 -3.0491 -0.6005
O -1.0144 1.4032 -0.2295
H 1.7018 -1.4917 2.9319
O 1.3704 -0.1268 1.4037
H -0.6582 -0.8710 -2.5136
H -1.2843 3.1745 -1.2693
H 1.3923 -0.6719 -1.1413
C -0.6374 -1.2370 -1.4861
H -0.4401 3.3231 0.2884
N -0.2651 -2.6499 -1.5145
O -0.2635 -1.6524 1.2492
C 0.4384 -0.8206 0.7315
H 2.2364 0.1919 3.1941
H 1.0292 1.6085 -0.4016
C -1.2359 2.7936 -0.2444
H 0.1596 1.3374 -1.9260
C 0.4084 -0.4318 -0.7303
C 1.4525 -0.4425 2.7971
H -2.1845 2.9774 0.2510
H 0.5042 -0.2360 3.2860
C 0.1991 1.0660 -0.8639
H -0.8543 -3.1480 -2.1672
H -1.6185 -1.0469 -1.0447